## Enthalpies of isomers (calculated, gas phase, 298.15 K)

### C5H8N4OS (±0.02 eV)

isomer	enthalpy above the lowest of these (eV)
CC(C)/C(=N\O)c1nnsn1	2.954
CC(=O)CN(C)c1nnsn1	1.598
CC(=O)NCNc1ncns1	0.000

### C6H10N2O3S (±0.01 eV)

isomer	enthalpy above the lowest of these (eV)
CC(=O)N[C@](O)(C#N)C[S@](C)=O	0.011
CC(=O)N[C@](O)(C#N)C[S@@](C)=O	0.000

### C10H12O3 (±0.01 eV)

isomer	enthalpy above the lowest of these (eV)
OO[C@H]1C[C@H](c2ccccc2)CO1	0.026
OO[C@H]1C[C@@H](c2ccccc2)CO1	0.000

### C15H14S (±0.011 eV)

isomer	enthalpy above the lowest of these (eV)
SC/C=C\c1cccc(-c2ccccc2)c1	0.063
SC/C=C/c1cccc(-c2ccccc2)c1	0.000

### C7H7N3O2 (±0.01 eV)

isomer	enthalpy above the lowest of these (eV)
NC(=O)c1ccnc(/C=N\O)c1	0.083
NC(=O)c1ccnc(/C=N/O)c1	0.000

### C8H14O (±0.008 eV)

isomer	enthalpy above the lowest of these (eV)
C1CO[C@H]2CCC[C@@H]2C1	0.063
C1CO[C@H]2CCC[C@H]2C1	0.000